Relaxed molecules: calculated positions (Å); atoms in no particular order

atom x y z
O1 0.18 0.22 0.53
H2 2.53 -2.55 -0.83
N3 1.73 2.28 0.81
H4 -0.98 0.78 -1.54
C5 2.19 1.18 1.45
H6 3.03 -1.46 1.30
H7 -1.30 -0.34 1.85
H8 -0.60 -1.66 0.90
C9 -1.99 -0.46 -0.16
C10 2.16 -1.18 0.72
C11 1.33 -0.07 1.30
F12 -3.36 1.64 -2.44
C13 -3.01 0.34 -2.25
F14 -2.62 -0.13 -3.46
C15 1.89 -1.76 -0.45
H16 1.04 -0.34 2.32
H17 0.87 2.24 0.31
C18 -0.91 -0.61 0.86
H19 2.27 3.13 0.87
O20 3.22 1.14 2.10
H21 -2.92 -0.98 0.06
H22 1.04 -1.47 -1.04
H23 -3.90 -0.21 -1.93
C24 -1.89 0.25 -1.28

Bonds of each atom but hydrogen, with their lengths:
O1: C11 1.41, C18 1.41
N3: C5 1.35, H17 1.00, H19 1.01
C5: N3 1.35, C11 1.52, O20 1.22
C9: C18 1.49, H21 1.09, C24 1.33
C10: H6 1.08, C11 1.50, C15 1.33
C11: O1 1.41, C5 1.52, C10 1.50, H16 1.09
F12: C13 1.36
C13: F12 1.36, F14 1.36, H23 1.09, C24 1.48
F14: C13 1.36
C15: H2 1.09, C10 1.33, H22 1.07
C18: O1 1.41, H7 1.10, H8 1.10, C9 1.49
O20: C5 1.22
C24: H4 1.08, C9 1.33, C13 1.48

Double bonds: C5=O20, C9=C24, C10=C15

SMILES: C=C[C@H](OC/C=C/C(F)F)C(N)=O

Atoms in the order of the SMILES: C15, C10, C11, O1, C18, C9, C24, C13, F14, F12, C5, N3, O20

atom x y z
H1 1.36 0.61 2.38
C2 -0.11 0.54 0.75
N3 -2.92 3.97 0.97
C4 1.13 -5.03 -2.36
H5 -0.06 1.97 -0.87
H6 -0.87 0.17 1.44
C7 -0.22 -1.87 0.03
C8 0.35 -0.61 -0.10
C9 -0.75 2.88 0.98
H10 -1.70 1.48 -0.44
H11 -0.27 2.28 2.99
H12 1.81 1.49 0.92
H13 0.97 3.31 2.28
C14 0.20 -2.95 -0.75
H15 -0.47 3.82 0.49
H16 2.57 -1.38 -2.57
C17 0.98 1.24 1.57
H18 1.65 -5.67 -3.07
H19 -3.89 4.02 1.22
C20 1.21 -2.77 -1.69
H21 -1.00 -2.02 0.76
O22 1.70 -3.74 -2.50
H23 -0.27 -3.91 -0.62
C24 1.79 -1.51 -1.84
H25 1.83 0.52 -1.19
H26 0.06 -5.02 -2.59
H27 -2.58 4.52 0.20
O28 -2.58 2.28 2.42
C29 -2.15 3.01 1.54
C30 1.37 -0.45 -1.06
H31 1.28 -5.42 -1.35
C32 0.28 2.50 2.08
C33 -0.72 1.71 -0.03

Bonds of each atom but hydrogen, with their lengths:
C2: H6 1.09, C8 1.50, C17 1.53, C33 1.53
N3: H19 1.00, H27 1.01, C29 1.36
C4: H18 1.09, O22 1.42, H26 1.09, H31 1.09
C7: C8 1.39, C14 1.40, H21 1.08
C8: C2 1.50, C7 1.39, C30 1.41
C9: H15 1.10, C29 1.51, C32 1.55, C33 1.55
C14: C7 1.40, C20 1.39, H23 1.08
C17: H1 1.09, C2 1.53, H12 1.08, C32 1.53
C20: C14 1.39, O22 1.36, C24 1.40
O22: C4 1.42, C20 1.36
C24: H16 1.08, C20 1.40, C30 1.38
O28: C29 1.22
C29: N3 1.36, C9 1.51, O28 1.22
C30: C8 1.41, C24 1.38, H25 1.08
C32: C9 1.55, H11 1.09, H13 1.08, C17 1.53
C33: C2 1.53, H5 1.10, C9 1.55, H10 1.09

Double bond: O28=C29
Aromatic bonds: C7:C8, C7:C14, C8:C30, C14:C20, C20:C24, C24:C30

SMILES: COc1ccc([C@H]2CC[C@H](C(N)=O)C2)cc1

Atoms in the order of the SMILES: C4, O22, C20, C24, C30, C8, C2, C17, C32, C9, C29, N3, O28, C33, C7, C14

atom x y z
O1 -1.74 0.61 1.01
F2 2.39 -1.95 -0.12
C3 -1.05 1.47 -1.10
H4 1.81 -2.39 1.75
O5 -1.20 2.59 -0.68
C6 0.67 -0.75 0.99
H7 0.25 -0.36 1.91
C8 -1.25 0.24 -0.25
H9 -1.99 -0.39 -0.76
H10 2.73 -0.89 1.55
O11 -0.70 1.18 -2.36
H12 -0.58 2.02 -2.82
C13 0.04 -0.53 -0.16
C14 1.94 -1.51 1.11
H15 -1.75 1.58 1.02
H16 0.44 -0.92 -1.09

Bonds of each atom but hydrogen, with their lengths:
O1: C8 1.40, H15 0.97
F2: C14 1.38
C3: O5 1.21, C8 1.51, O11 1.34
O5: C3 1.21
C6: H7 1.08, C13 1.33, C14 1.48
C8: O1 1.40, C3 1.51, H9 1.10, C13 1.51
O11: C3 1.34, H12 0.97
C13: C6 1.33, C8 1.51, H16 1.08
C14: F2 1.38, H4 1.10, C6 1.48, H10 1.10

Double bonds: C3=O5, C6=C13

SMILES: O=C(O)[C@H](O)/C=C/CF

Atoms in the order of the SMILES: O5, C3, O11, C8, O1, C13, C6, C14, F2

atom x y z
C1 2.07 -1.57 -0.50
H2 1.62 1.66 0.04
C3 -0.35 -0.78 -1.07
H4 2.31 -0.54 -0.25
H5 -1.79 0.54 2.39
O6 0.58 -0.55 -2.17
H7 -0.96 -0.99 2.11
H8 -1.84 2.70 0.07
H9 -2.48 -0.65 1.28
C10 0.99 1.32 0.85
H11 -2.56 1.49 -0.99
H12 -1.07 2.30 -1.47
C13 0.81 -1.65 -1.31
H14 0.75 2.18 1.47
Cl15 1.86 -2.47 1.03
H16 1.56 0.62 1.47
Si17 -0.60 0.57 0.23
H18 2.90 -2.03 -1.02
H19 0.62 -2.62 -1.76
H20 -1.28 -1.21 -1.43
C21 -1.61 1.89 -0.62
C22 -1.55 -0.21 1.63

Bonds of each atom but hydrogen, with their lengths:
C1: H4 1.09, C13 1.50, Cl15 1.79, H18 1.08
C3: O6 1.46, C13 1.47, Si17 1.89, H20 1.09
O6: C3 1.46, C13 1.42
C10: H2 1.08, H14 1.09, H16 1.10, Si17 1.86
C13: C1 1.50, C3 1.47, O6 1.42, H19 1.09
Cl15: C1 1.79
Si17: C3 1.89, C10 1.86, C21 1.87, C22 1.86
C21: H8 1.09, H11 1.10, H12 1.09, Si17 1.87
C22: H5 1.09, H7 1.09, H9 1.09, Si17 1.86

SMILES: C[Si](C)(C)[C@H]1O[C@H]1CCl

Atoms in the order of the SMILES: C10, Si17, C21, C22, C3, O6, C13, C1, Cl15

atom x y z
C1 -0.45 1.20 -1.88
H2 -0.28 2.10 -2.47
H3 -1.69 2.63 1.01
C4 -0.69 -0.67 0.48
H5 3.29 -2.40 0.51
C6 1.39 -1.90 1.11
H7 -1.07 -1.59 0.04
C8 -1.07 1.91 0.51
C9 -1.50 1.42 -0.85
H10 -2.59 0.34 0.71
H11 -0.01 2.05 0.66
N12 2.65 -1.63 0.40
H13 1.65 -2.11 2.14
H14 2.46 -1.54 -0.59
H15 -2.45 1.78 -1.23
C16 0.52 -0.68 1.05
F17 -0.84 0.20 -2.76
H18 0.49 0.88 -1.42
H19 0.84 -2.76 0.72
C20 -1.58 0.51 0.36
H21 0.93 0.22 1.49

Bonds of each atom but hydrogen, with their lengths:
C1: H2 1.09, C9 1.49, F17 1.39, H18 1.09
C4: H7 1.09, C16 1.34, C20 1.48
C6: N12 1.47, H13 1.08, C16 1.50, H19 1.09
C8: H3 1.07, C9 1.51, H11 1.08, C20 1.50
C9: C1 1.49, C8 1.51, H15 1.08, C20 1.52
N12: H5 1.01, C6 1.47, H14 1.01
C16: C4 1.34, C6 1.50, H21 1.08
F17: C1 1.39
C20: C4 1.48, C8 1.50, C9 1.52, H10 1.08

Double bond: C4=C16

SMILES: NC/C=C/[C@H]1C[C@H]1CF

Atoms in the order of the SMILES: N12, C6, C16, C4, C20, C8, C9, C1, F17

atom x y z
O1 0.34 -0.78 1.01
H2 0.05 1.71 2.17
H3 -1.93 -2.89 -1.32
F4 1.20 3.24 1.55
H5 1.60 1.64 -0.47
C6 0.73 1.43 0.14
C7 0.94 1.88 1.56
H8 1.79 1.38 2.02
O9 0.21 -2.29 -2.46
C10 -0.23 -1.66 -1.55
Br11 -2.74 -0.65 -0.61
C12 0.44 -0.04 0.07
C13 -1.45 -2.09 -0.78
H14 -1.19 -2.39 0.23
O15 0.35 -0.45 -1.23
H16 -0.11 1.96 -0.32

Bonds of each atom but hydrogen, with their lengths:
O1: C12 1.20
F4: C7 1.38
C6: H5 1.08, C7 1.50, C12 1.50, H16 1.09
C7: H2 1.09, F4 1.38, C6 1.50, H8 1.09
O9: C10 1.19
C10: O9 1.19, C13 1.51, O15 1.38
Br11: C13 1.94
C12: O1 1.20, C6 1.50, O15 1.37
C13: H3 1.08, C10 1.51, Br11 1.94, H14 1.09
O15: C10 1.38, C12 1.37

Double bonds: O1=C12, O9=C10

SMILES: O=C(CBr)OC(=O)CCF

Atoms in the order of the SMILES: O9, C10, C13, Br11, O15, C12, O1, C6, C7, F4

atom x y z
H1 -0.16 -1.46 -0.55
H2 -2.81 -0.48 -1.75
F3 -1.08 -0.45 -2.72
C4 -1.13 -0.99 -0.44
O5 -1.79 1.29 -0.16
H6 1.58 1.21 -0.58
H7 -0.72 2.39 1.13
H8 2.60 -0.09 2.06
H9 -1.70 -1.57 0.29
F10 -2.09 -2.29 -2.13
H11 3.65 0.45 0.65
H12 0.16 -0.04 1.84
O13 1.97 -0.76 0.14
C14 0.17 0.70 1.04
C15 1.48 0.57 0.29
C16 2.67 0.14 1.01
O17 0.05 1.99 1.56
C18 -1.00 0.41 0.10
C19 -1.86 -1.01 -1.76

Bonds of each atom but hydrogen, with their lengths:
F3: C19 1.36
C4: H1 1.08, H9 1.09, C18 1.51, C19 1.51
O5: C18 1.21
F10: C19 1.35
O13: C15 1.43, C16 1.43
C14: H12 1.09, C15 1.52, O17 1.40, C18 1.53
C15: H6 1.08, O13 1.43, C14 1.52, C16 1.46
C16: H8 1.08, H11 1.09, O13 1.43, C15 1.46
O17: H7 0.97, C14 1.40
C18: C4 1.51, O5 1.21, C14 1.53
C19: H2 1.09, F3 1.36, C4 1.51, F10 1.35

Double bond: O5=C18

SMILES: O=C(CC(F)F)[C@H](O)[C@H]1CO1

Atoms in the order of the SMILES: O5, C18, C4, C19, F10, F3, C14, O17, C15, C16, O13

atom x y z
C1 0.64 -1.95 1.28
N2 0.50 3.43 -2.43
H3 0.03 0.09 -2.56
O4 -2.68 -0.37 0.44
H5 -3.42 -0.87 0.06
H6 0.18 -3.97 1.67
C7 0.82 -0.87 0.25
C8 0.30 3.59 -1.12
H9 1.82 -1.14 2.88
H10 -0.59 0.49 1.17
H11 0.55 2.06 -3.96
H12 0.96 -1.31 -0.74
C13 0.11 1.07 -2.11
H14 0.11 -0.75 2.99
O15 -1.62 -1.41 -1.24
C16 0.40 2.18 -2.90
H17 0.67 -2.38 3.38
C18 -1.60 -0.66 -0.30
C19 0.32 -3.19 0.93
H20 1.71 -0.28 0.47
H21 -0.15 2.75 0.80
C22 -0.09 1.25 -0.74
C23 0.82 -1.54 2.71
C24 0.01 2.55 -0.25
C25 -0.37 0.09 0.18
H26 0.38 4.60 -0.75
H27 0.20 -3.47 -0.11

Bonds of each atom but hydrogen, with their lengths:
C1: C7 1.50, C19 1.33, C23 1.50
N2: C8 1.33, C16 1.34
O4: H5 0.97, C18 1.34
C7: C1 1.50, H12 1.09, H20 1.09, C25 1.53
C8: N2 1.33, C24 1.39, H26 1.08
C13: H3 1.08, C16 1.39, C22 1.40
O15: C18 1.20
C16: N2 1.34, H11 1.08, C13 1.39
C18: O4 1.34, O15 1.20, C25 1.52
C19: C1 1.33, H6 1.08, H27 1.08
C22: C13 1.40, C24 1.39, C25 1.51
C23: C1 1.50, H9 1.09, H14 1.10, H17 1.08
C24: C8 1.39, H21 1.08, C22 1.39
C25: C7 1.53, H10 1.09, C18 1.52, C22 1.51

Double bonds: C1=C19, O15=C18
Aromatic bonds: N2:C8, N2:C16, C8:C24, C13:C16, C13:C22, C22:C24

SMILES: C=C(C)C[C@H](C(=O)O)c1ccncc1

Atoms in the order of the SMILES: C19, C1, C23, C7, C25, C18, O15, O4, C22, C24, C8, N2, C16, C13